Dog cut from zinc sulfide, Zn15S15, calculated:

Root-mean-square spreads of the atoms along three axes (Å): as cut 5.6 × 2.2 × 1.5, relaxed 3.6 × 2.2 × 1.6

Energy released: 23.7 eV, ±2%

As cut (Å):
S -6.70 -1.32 -4.02
S -6.73 1.33 -1.37
Zn -5.39 -2.69 -2.75
Zn -5.40 0.00 -5.37
Zn -5.37 -0.00 -0.02
Zn -5.41 2.72 -2.69
S -4.02 -1.32 -1.31
S -4.05 1.35 -4.04
Zn -2.70 -2.68 0.05
Zn -2.69 0.02 -2.71
S -1.33 -1.35 1.32
S -1.38 1.32 -1.32
Zn -0.00 -0.02 -0.01
S 1.35 -1.33 -1.32
Zn 2.71 -2.67 0.05
Zn 2.74 -0.05 -2.71
S 4.03 -1.30 1.35
S 4.05 1.35 -1.36
Zn 5.35 -2.67 -2.66
Zn 5.39 -0.00 -5.39
Zn 5.40 -0.03 -0.02
Zn 5.38 2.70 -2.66
S 6.72 -1.35 -1.34
S 6.72 -1.33 4.07
S 6.73 1.37 -4.03
S 6.72 1.33 1.35
Zn 8.07 -0.02 2.70
S 9.41 -1.31 1.34
S 9.45 1.34 4.01
Zn 10.77 0.01 5.37

Relaxed (Å):
S -4.45 -0.57 -3.65
S -2.36 2.41 -1.50
Zn -2.66 -1.70 -3.83
Zn -3.00 1.06 -3.26
Zn -1.41 0.47 -0.74
Zn -0.66 2.76 -3.00
S -0.65 -2.50 -3.56
S -1.07 1.30 -4.68
Zn -0.79 -1.76 -1.30
Zn 0.18 -0.34 -3.74
S 0.95 -2.93 -0.27
S 2.20 0.07 -2.76
Zn 2.13 -0.94 -0.68
S 0.86 1.07 0.43
Zn 1.15 -2.21 1.74
Zn 1.79 1.92 -1.45
S 1.79 -1.16 3.52
S 1.19 3.94 -2.39
Zn 4.52 1.24 0.08
Zn 4.77 2.21 -2.08
Zn 2.13 0.69 2.22
Zn 2.89 3.59 -3.71
S 4.20 -1.06 0.41
S 5.00 -4.75 0.20
S 4.93 3.12 -4.08
S 4.35 1.18 2.36
Zn 4.15 -1.28 2.85
S 6.42 -5.82 1.17
S 5.56 -2.59 3.91
Zn 5.71 -3.98 2.31


Dumbbell cut from table salt, Na17Cl17:

Root-mean-square spreads of the atoms along three axes (Å): as cut 6.2 × 1.8 × 1.7, relaxed 3.8 × 2.2 × 1.8

Energy released: 12.9 eV, ±2%

As cut (Å):
Na (-10.97, -0.02, -0.01); Cl (-8.23, -2.77, -2.77); Na (-8.30, -2.74, -0.04); Na (-8.24, -0.04, -2.76); Cl (-8.26, -0.05, 0.01); Na (-8.25, 0.01, 2.75); Cl (-8.26, 2.77, -2.76); Na (-8.25, 2.77, 0.03); Na (-5.50, -2.73, -2.72); Cl (-5.49, -2.78, 0.02); Cl (-5.48, -0.03, -2.75); Na (-5.48, 0.01, 0.01); Cl (-5.52, -0.01, 2.76); Na (-5.51, 2.75, -2.75); Cl (-5.55, 2.78, 0.00); Na (-2.75, -0.02, -2.78); Cl (-2.74, 0.02, -0.00); Cl (-0.02, -0.01, -2.78); Na (-0.00, -0.01, 0.01); Na (2.74, -0.02, -2.73); Cl (2.74, -0.00, -0.01); Cl (2.72, 2.78, -2.73); Na (2.76, 2.72, -0.02); Na (5.49, -2.75, -2.72); Cl (5.48, -2.75, 0.03); Cl (5.52, -0.04, -2.76); Na (5.49, -0.05, 0.02); Cl (5.51, -0.03, 2.75); Na (5.50, 2.75, -2.74); Cl (5.51, 2.78, 0.02); Na (8.26, -0.01, -2.78); Cl (8.25, 0.01, 0.01); Cl (8.25, 2.74, -2.74); Na (8.25, 2.75, -0.00)

Relaxed (Å):
Na (-7.50, 1.64, -2.46); Cl (-7.67, -0.76, -3.53); Na (-7.54, -1.39, -1.02); Na (-5.04, -0.73, -3.42); Cl (-7.56, 0.95, 0.04); Na (-4.22, -2.23, 1.71); Cl (-4.90, 1.88, -2.62); Na (-4.84, 0.98, 0.10); Na (-2.16, -1.67, -1.21); Cl (-4.92, -1.86, -0.84); Cl (-2.44, -0.95, -3.87); Na (-1.65, 0.01, 2.08); Cl (-4.21, 0.16, 2.61); Na (-2.31, 1.57, -2.95); Cl (-2.03, 0.97, -0.38); Na (0.71, 1.02, -0.75); Cl (-1.68, -2.62, 1.37); Cl (0.47, -1.68, -1.58); Na (0.96, -2.40, 0.95); Na (0.24, -0.81, -4.11); Cl (1.05, 0.21, 1.98); Cl (0.30, 1.93, -3.45); Na (1.95, 2.68, 2.32); Na (3.13, -1.85, -2.01); Cl (3.52, -2.65, 0.53); Cl (2.81, -1.03, -4.56); Na (3.83, -0.14, 1.27); Cl (4.47, 2.35, 1.98); Na (1.28, 4.21, -2.53); Cl (1.27, 3.69, 0.02); Na (3.14, 1.46, -3.79); Cl (3.41, 0.70, -1.24); Cl (3.76, 3.96, -3.09); Na (3.99, 3.20, -0.52)


Gate cut from zinc oxide, Zn11O11:

Root-mean-square spreads of the atoms along three axes (Å): as cut 5.1 × 1.8 × 0.8, relaxed 7.4 × 2.1 × 0.2

Energy released: 14.4 eV, ±2%


House cut from calcium oxide, Ca21O21, heated, 1.5 ps at each temperature:

| temperature (K) | bonds left from before heating | pieces | outcome |
| --- | --- | --- | --- |
| 300 | 100% | 1 | holds its shape |
| 700 | 100% | 1 | holds its shape |
| 1100 | 99% | 1 | holds its shape |
| 1600 | 95% | 1 | bends but holds |
| 2200 | 95% | 1 | bends but holds |

Relaxed (Å):
O (-4.46, -2.23, 0.04); Ca (-4.75, -2.33, 2.22); O (-4.89, -2.18, 4.40); Ca (-4.61, -0.01, -0.07); O (-4.75, -0.01, 2.21); Ca (-5.09, -0.01, 4.44); O (-4.47, 2.22, 0.04); Ca (-4.75, 2.32, 2.22); O (-4.89, 2.17, 4.40); Ca (-2.32, -2.33, 0.13); O (-2.32, -2.37, 2.47); Ca (-2.80, -2.38, 4.86); O (-2.13, -2.22, 6.98); O (-2.30, -0.00, 0.09); Ca (-2.42, -0.00, 2.48); O (-2.50, -0.00, 4.81); Ca (-2.35, -0.00, 7.09); Ca (-2.33, 2.33, 0.13); O (-2.33, 2.37, 2.47); Ca (-2.81, 2.37, 4.86); O (-2.14, 2.21, 6.98); O (0.01, -2.31, 0.18); Ca (-0.05, -2.38, 2.51); O (0.50, -2.33, 4.86); Ca (-0.08, -2.20, 7.03); Ca (-0.11, 0.00, 0.06); O (0.03, 0.00, 2.45); Ca (0.10, 0.00, 4.80); O (-0.04, -0.00, 7.09); O (0.00, 2.31, 0.18); Ca (-0.06, 2.39, 2.51); O (0.49, 2.33, 4.86); Ca (-0.09, 2.20, 7.03); Ca (2.14, -2.23, 0.06); O (2.36, -2.29, 2.23); Ca (2.60, -2.16, 4.39); O (2.23, 0.01, -0.06); Ca (2.34, 0.01, 2.21); O (2.65, 0.01, 4.45); Ca (2.13, 2.24, 0.06); O (2.35, 2.30, 2.23); Ca (2.60, 2.17, 4.39)


Ladder cut from silicon, H68Si49, heated, 1.5 ps at each temperature:

{"temperature (K)": "300", "bonds left from before heating": "100%", "pieces": "1", "outcome": "holds its shape"}
{"temperature (K)": "700", "bonds left from before heating": "100%", "pieces": "1", "outcome": "holds its shape"}
{"temperature (K)": "1100", "bonds left from before heating": "100%", "pieces": "1", "outcome": "holds its shape"}
{"temperature (K)": "1600", "bonds left from before heating": "100%", "pieces": "1", "outcome": "bends but holds"}
{"temperature (K)": "2200", "bonds left from before heating": "98%", "pieces": "2", "outcome": "loses a piece"}

Pieces at the end of 2200 K: H66Si49 and H2 (hydrogen)


Windmill cut from potassium bromide, K18Br18, heated, 1.5 ps at each temperature:

| temperature (K) | bonds left from before heating | pieces | outcome |
| --- | --- | --- | --- |
| 300 | 98% | 1 | bends but holds |
| 700 | 98% | 1 | bends but holds |
| 1100 | 85% | 1 | rearranges |
| 1600 | 63% | 1 | loses its order |
| 2200 | 49% | 1 | loses its order |